Computed bonds broken and formed (isolated molecules, 298.15 K, bond dissociation enthalpies in kJ/mol, machine-learned potential, ±2 kJ/mol):

CC1(F)CCNC1 + ClCl → CCl + FC1(Cl)CCNC1
Broken: C-C in CC1(F)CCNC1 389.3, Cl-Cl in ClCl 242.0
Formed: C-Cl in CCl 349.7, C-Cl in FC1(Cl)CCNC1 362.8
ΔH = 631.3 - 712.5 = -81.2 kJ/mol